## Computed bond lengths and angles of C[C@H](/C(=N/O)C(=O)Sc1nnns1)P(C)C (gas phase, atoms numbered as in the SMILES, hydrogens last)

bond,length (Å)
C1-C2,1.529
C2-C3,1.499
C3=N4,1.279
N4-O5,1.398
C3-C6,1.508
C6=O7,1.207
C6-S8,1.768
S8-C9,1.739
C9:N10,1.313
N10:N11,1.358
N11:N12,1.277
N12:S13,1.674
C2-P14,1.871
P14-C15,1.834
P14-C16,1.836
S13:C9,1.705
C1-H17,1.089
C1-H18,1.087
C1-H19,1.091
C2-H20,1.093
O5-H21,0.960
C15-H22,1.091
C15-H23,1.089
C15-H24,1.089
C16-H25,1.092
C16-H26,1.088
C16-H27,1.090

angle,value (degrees)
C1-C2-C3,111.6
C1-C2-P14,111.2
C3-C2-P14,108.5
C2-C3-N4,119.4
C2-C3-C6,119.8
N4-C3-C6,120.7
C3-N4-O5,111.4
C3-C6-O7,122.1
C3-C6-S8,113.5
O7-C6-S8,124.4
C6-S8-C9,100.5
S8-C9-N10,117.6
S8-C9-S13,130.3
N10-C9-S13,112.1